Calculated deprotonation enthalpy by substituent (isolated molecules, 298.15 K, machine-learned potential, ±2 kJ/mol)

| substituent | molecule | product | deprotonation enthalpy (kJ/mol) |
| --- | --- | --- | --- |
| acetyl | CC(=O)NC(=O)NCC#N | CC(=O)[N-]C(=O)NCC#N | 1414 |
| silyl | N#CCNC(=O)N[SiH3] | N#CCNC(=O)[N-][SiH3] | 1428 |
| oxiranyl | N#CCNC(=O)NC1CO1 | N#CCNC(=O)[N-]C1CO1 | 1428 |
| aminomethyl | N#CCNC(=O)NCN | N#CCNC(=O)[N-]CN | 1451 |
| methoxymethyl | COCNC(=O)NCC#N | COC[N-]C(=O)NCC#N | 1457 |
| isopropyl | CC(C)NC(=O)NCC#N | CC(C)[N-]C(=O)NCC#N | 1458 |
| ethyl | CCNC(=O)NCC#N | CC[N-]C(=O)NCC#N | 1463 |
| methyl | CNC(=O)NCC#N | C[N-]C(=O)NCC#N | 1465 |